## Calculated reaction energies (gas phase, 298.15 K, machine-learned potential, ±3 kJ/mol)

| reaction | heat of reaction (kJ/mol) |
| --- | --- |
| CC(=O)NC1CCC(CN)C(C2CC2)C1 + ClCl ⇌ CC(=O)NC1CCC(CN)C(C2(Cl)CC2)C1 + Cl | -126 |
| CC(=O)NC1CCC(CN)C(C2CC2)C1 + [H][H] ⇌ CCCC1CC(NC(C)=O)CCC1CN | -136 |
| CC(=O)NC1CCC(CN)C(C2CC2)C1 + [H][H] ⇌ CC(=O)NC1CCC(CN)C(C(C)C)C1 | -144 |
| CC(=O)NC1CCC(CN)C(C2CC2)C1 + ClCl ⇌ CC(=O)NC1CC(C2CC2)C(CN)CC1Cl + Cl | -131 |
| CC(=O)NC1CCC(CN)C(C2CC2)C1 + O ⇌ CC(=O)O + NCC1CCC(N)CC1C1CC1 | 29 |
| CC(=O)NC1CCC(CN)C(C2CC2)C1 + C ⇌ CC + NCC1CCC(NC=O)CC1C1CC1 | 43 |
| CC(=O)NC1CCC(CN)C(C2CC2)C1 + C ⇌ CC(=O)NC1CCC(C)C(C2CC2)C1 + CN | 19 |
| CC(=O)NC1CCC(CN)C(F)C1 + ClCl ⇌ CC(=O)NC1CC(F)C(CN)C(Cl)C1 + Cl | -120 |
| CC(=O)NC1CCC(CN)C(F)C1 + C ⇌ CC(=O)NC1CCC(C)C(F)C1 + CN | 24 |
| CC(=O)NC1CCC(CN)C(F)C1 + ClCl ⇌ NCC1CCC(NC(=O)CCl)CC1F + Cl | -108 |
| CC(=O)NC1CCC(CN)C(F)C1 + O ⇌ CC(=O)O + NCC1CCC(N)CC1F | 26 |
| CC(=O)NC1CCC(CN)CC1N(C)C + C ⇌ CC(=O)NC1CCC(C)CC1N(C)C + CN | 19 |
| CC(=O)NC1CCC(CN)CC1N(C)C + ClCl ⇌ CC(=O)NC1(Cl)CCC(CN)CC1N(C)C + Cl | -125 |
| CC(=O)NC1CCC(CN)CC1N(C)C + ClCl ⇌ CN(C)C1CC(CN)CCC1NC(=O)CCl + Cl | -112 |
| CC(=O)NC1CCC(CN)CC1N(C)C + O ⇌ CC(=O)O + CN(C)C1CC(CN)CCC1N | 30 |
| CC(=O)NC1CCC(CO)CC1N + O ⇌ CC(=O)O + NC1CCC(CO)CC1N | 25 |
| CC(=O)NC1CCC(CO)CC1N + ClCl ⇌ CC(=O)NC1(Cl)CCC(CO)CC1N + Cl | -126 |
| CC(=O)NC1CCC(CO)CC1N + C ⇌ CC(=O)NC1CCC(C)CC1N + CO | 23 |
| CC(=O)NC1CCC(CO)CC1N + ClCl ⇌ CC(=O)NC1CCC(CO)CC1(N)Cl + Cl | -146 |
| CC(=O)NC1CCC(CO)CC1N ⇌ CC(=O)NC1CCC(C=O)CC1N + [H][H] | 73 |
| CC(=O)NC1CCC(CO)CC1N ⇌ C=C1CCC(NC(C)=O)C(N)C1 + O | 30 |
| CC(=O)NC1CCC(N(C)C)C(C(C)C)C1 + ClCl ⇌ CC(=O)NC1CCC(N(C)C)C(C(C)(C)Cl)C1 + Cl | -129 |
| CC(=O)NC1CCC(N(C)C)C(C(C)C)C1 + ClCl ⇌ CC(=O)NC1CCC(Cl)(N(C)C)C(C(C)C)C1 + Cl | -127 |
| CC(=O)NC1CCC(N(C)C)C(C(C)C)C1 + C ⇌ CC(=O)NC1CCC(N(C)C)C(C)C1 + CCC | 13 |
| CC(=O)NC1CCC(N(C)C)C(C(C)C)C1 + O ⇌ CC(=O)O + CC(C)C1CC(N)CCC1N(C)C | 25 |
| CC(=O)NC1CCC(O)CC1C(N)=O ⇌ CC(=O)NC1CCC(=O)CC1C(N)=O + [H][H] | 75 |
| CC(=O)NC1CCC(O)CC1C(N)=O + O ⇌ CC(=O)NC1CCC(O)CC1C(=O)O + N | 20 |
| CC(=O)NC1CCC(O)CC1C(N)=O + ClCl ⇌ CC(=O)NC1C(Cl)CC(O)CC1C(N)=O + Cl | -133 |
| CC(=O)NC1CCC(O)CC1C(N)=O + O ⇌ CC(=O)O + NC(=O)C1CC(O)CCC1N | 34 |
| CC(=O)NC1CCC(O)CC1C(N)=O ⇌ CC(=O)NC1CC=CCC1C(N)=O + O | 52 |
| CC(=O)NC1CCC(O)CC1C(N)=O + C ⇌ CC + NC(=O)C1CC(O)CCC1NC=O | 43 |
| CC(=O)NC1CCC(O)CC1C(N)=O ⇌ CC(=O)NC1CCC=CC1C(N)=O + O | 50 |